Oxidation of the C(=O)-H group with hydrogen peroxide with OO by substituent (calculated, isolated molecules, 298.15 K, ±3 kJ/mol)

substituent,molecule,product,reaction enthalpy (kJ/mol)
2-thienyl,CN(C=O)Cc1cccs1,CN(Cc1cccs1)C(=O)O + O,-343.5
phenyl,CN(C=O)Cc1ccccc1,CN(Cc1ccccc1)C(=O)O + O,-342.3
vinyl,C=CCN(C)C=O,C=CCN(C)C(=O)O + O,-342.6
oxiranyl,CN(C=O)CC1CO1,CN(CC1CO1)C(=O)O + O,-341.8
methyl,CCN(C)C=O,CCN(C)C(=O)O + O,-343.6
carboxy,CN(C=O)CC(=O)O,CN(CC(=O)O)C(=O)O + O,-343.8
4-aminophenyl,CN(C=O)Cc1ccc(N)cc1,CN(Cc1ccc(N)cc1)C(=O)O + O,-342.5
2-hydroxyethyl,CN(C=O)CCCO,CN(CCCO)C(=O)O + O,-327.2
tert-butyl,CN(C=O)CC(C)(C)C,CN(CC(C)(C)C)C(=O)O + O,-343.5
isopropyl,CC(C)CN(C)C=O,CC(C)CN(C)C(=O)O + O,-343.5
carboxymethyl,CN(C=O)CCC(=O)O,CN(CCC(=O)O)C(=O)O + O,-341.4
dimethylamino,CN(C)CN(C)C=O,CN(C)CN(C)C(=O)O + O,-341.9
2-oxopropyl,CC(=O)CCN(C)C=O,CC(=O)CCN(C)C(=O)O + O,-340.9
amino,CN(C=O)CN,CN(CN)C(=O)O + O,-345.2
4-methoxyphenyl,COc1ccc(CN(C)C=O)cc1,COc1ccc(CN(C)C(=O)O)cc1 + O,-342.3
nitro,CN(C=O)C[N+](=O)[O-],CN(C[N+](=O)[O-])C(=O)O + O,-346.9
acetoxy,CC(=O)OCN(C)C=O,CC(=O)OCN(C)C(=O)O + O,-339.1
difluoromethyl,CN(C=O)CC(F)F,CN(CC(F)F)C(=O)O + O,-342.9
cyano,CN(C=O)CC#N,CN(CC#N)C(=O)O + O,-343.0
trimethylsilyl,CN(C=O)C[Si](C)(C)C,CN(C[Si](C)(C)C)C(=O)O + O,-341.3